Distorted molecules: computed positions (Å) and forces (eV/Å, ±0.009); atoms in the order of the SMILES, hydrogens last

# OCC/C=C\C=C/c1ccncc1

Energy above the relaxed shape: 11.386 eV

26
positions, forces
O -1.100 -0.820 -3.511 2.845 0.682 -9.751
C -1.478 0.835 -3.893 3.386 -4.851 2.297
C -0.554 1.374 -2.873 -3.131 5.976 0.707
C -1.048 1.378 -1.397 -0.459 -1.344 -1.369
C -0.513 0.518 -0.431 1.702 1.748 -6.757
C 0.726 -0.282 -0.648 -3.879 2.680 1.522
C 1.406 -0.861 0.292 -4.600 3.184 4.933
C 0.953 -0.810 1.756 2.067 1.862 -1.406
C 0.995 -1.938 2.479 -1.118 -1.765 3.664
C 0.724 -1.934 3.978 2.078 -1.789 -6.286
N 0.754 -0.781 4.397 -3.007 7.489 6.545
C 0.484 0.554 3.931 10.572 -30.603 -21.280
C 0.815 0.466 2.377 -2.254 -5.048 8.324
H -1.471 -0.643 -2.788 -4.508 0.744 9.884
H -1.226 0.677 -4.878 0.680 0.899 -2.071
H -2.472 1.006 -3.688 -2.176 0.215 0.299
H 0.463 1.382 -2.976 2.478 -1.136 -0.662
H -0.760 2.562 -3.063 0.695 -1.839 0.200
H -1.973 2.095 -1.457 1.611 -1.737 1.590
H -0.785 0.669 0.477 -2.103 0.487 5.726
H 0.976 -0.407 -1.598 1.156 -0.659 -3.992
H 1.999 -1.521 -0.037 5.098 -4.816 -1.555
H 1.344 -2.848 2.105 0.100 -1.332 -1.154
H 0.830 -2.872 4.566 -0.134 0.829 -0.147
H 0.284 1.206 4.292 -7.052 24.149 14.736
H 0.774 1.272 1.885 -0.046 5.974 -3.997

Bond to hydrogen, length, relaxed length, force on H away from its neighbour:
O1–H14 0.832 0.961 10.762
C2–H15 1.029 1.087 2.011
C2–H16 1.029 1.094 2.197
C3–H17 1.022 1.089 2.523
C3–H18 1.221 1.092 -1.938
C4–H19 1.172 1.084 -2.416
C5–H20 0.960 1.082 6.089
C6–H21 0.990 1.082 4.205
C7–H22 0.946 1.084 7.094
C9–H23 1.044 1.081 1.608
C10–H24 1.112 1.083 -0.790
C12–H25 0.772 1.082 29.127
C13–H26 0.945 1.079 7.177

# CP(C)/C=C\[C@@H](O)c1cccs1

Energy above the relaxed shape: 4.246 eV

25
positions, forces
C 0.920 3.608 0.159 -4.844 1.407 -3.520
P 0.834 1.853 0.174 -0.381 -4.073 -0.280
C 1.172 1.176 -1.647 2.732 13.130 1.418
C -0.962 1.361 0.140 3.100 8.750 -4.254
C -1.579 0.439 0.673 -2.635 -6.818 3.434
C -0.832 -0.757 1.438 -7.769 0.158 -1.539
O -1.860 -1.042 2.514 1.937 -2.185 -0.034
C -0.470 -1.857 0.517 -1.079 2.878 2.497
C 0.824 -1.989 0.187 0.693 -2.270 -1.523
C 0.897 -3.129 -0.710 -4.201 0.032 1.482
C -0.479 -3.717 -0.832 7.244 -0.111 -2.155
S -1.628 -2.842 -0.186 -2.325 1.407 1.810
H 0.176 4.078 -0.751 2.009 -1.086 2.147
H 0.520 4.073 1.038 0.294 0.037 0.674
H 1.890 3.832 -0.091 2.274 1.017 -0.260
H 0.499 1.797 -2.304 0.593 -0.639 0.441
H 2.238 1.632 -1.790 -1.648 -1.821 -0.286
H 0.932 0.291 -1.698 -1.500 -9.210 -0.437
H -1.574 2.170 -0.465 0.989 -1.504 1.115
H -2.662 0.407 0.551 0.188 -0.585 0.243
H -0.077 -0.321 1.865 4.628 1.930 2.338
H -1.558 -1.862 3.045 -0.564 1.988 -1.398
H 1.598 -1.342 0.617 -0.246 -0.516 -0.450
H 1.756 -3.555 -1.115 1.109 -0.683 -0.671
H -0.604 -4.494 -1.514 -0.596 -1.234 -0.789

Bond to hydrogen, length, relaxed length, force on H away from its neighbour:
C1–H13 1.266 1.092 -3.127
C1–H14 1.072 1.088 0.459
C1–H15 1.026 1.089 2.434
C3–H16 1.127 1.091 -0.963
C3–H17 1.168 1.090 -2.180
C3–H18 0.918 1.089 9.291
C4–H19 1.181 1.087 -2.114
C5–H20 1.090 1.085 -0.197
C6–H21 0.971 1.094 5.494
O7–H22 1.023 0.960 -2.487
C9–H23 1.097 1.081 -0.655
C10–H24 1.041 1.080 1.456
C11–H25 1.041 1.077 1.509